# Calculated reaction thermochemistry (isolated molecules, 298.15 K, ±0.7 kcal/mol)

| reaction | type | reaction enthalpy (kcal/mol) | ΔG (kcal/mol) | log10 K |
| --- | --- | --- | --- | --- |
| COCc1sc(CCO)cc1Cl + hydrogen chloride (Cl) → COCc1ccc(CCO)s1 + chlorine (ClCl) | reverse of the chlorination of the aromatic ring | 28.3 | 27.6 | -20.3 |